Reaction enthalpies from bond strengths, calculated (gas phase, 298.15 K, bond dissociation enthalpies in kcal/mol, from a machine-learned potential, ±0.5 kcal/mol)

CC=CCC(=O)N=[N+]=[N-] + bromine, BrBr -> CC=CBr + [N-]=[N+]=NC(=O)CBr: ΔH -0.5 kcal/mol
  broken: C-C in CC=CCC(=O)N=[N+]=[N-] 96.1, Br-Br in bromine, BrBr 46.0
  formed: C-Br in CC=CBr 81.0, C-Br in [N-]=[N+]=NC(=O)CBr 61.6

CCC1CCC(F)CC1 + hydrogen peroxide, OO -> OC1CCC(F)CC1 + ethanol, CCO: ΔH -52.0 kcal/mol
  broken: C-C in CCC1CCC(F)CC1 88.0, O-O in hydrogen peroxide, OO 50.1
  formed: C-O in OC1CCC(F)CC1 96.2, C-O in ethanol, CCO 93.9

ClCC(Br)CCl + chloromethane, CCl -> CC(Cl)C(Br)CCl + hydrogen chloride, Cl: ΔH -10.7 kcal/mol
  broken: C-H in ClCC(Br)CCl 97.2, C-Cl in chloromethane, CCl 83.6
  formed: C-C in CC(Cl)C(Br)CCl 88.5, H-Cl in hydrogen chloride, Cl 103.0